Calculated positions (Å), molecules relaxed and distorted. Atoms in the order of the SMILES, hydrogens last

## COC(CCC(C)=O)OC

Relaxed:
C1: at (0.606, -0.343, -2.105)
O2: at (-0.235, -0.444, -0.970)
C3: at (0.353, -1.156, 0.101)
C4: at (1.265, -0.277, 0.936)
C5: at (0.551, 0.984, 1.401)
C6: at (0.403, 1.998, 0.281)
C7: at (-0.930, 2.681, 0.157)
O8: at (1.333, 2.257, -0.454)
O9: at (-0.669, -1.612, 0.923)
C10: at (-1.507, -2.562, 0.290)
H11: at (0.015, 0.119, -2.890)
H12: at (1.476, 0.285, -1.904)
H13: at (0.932, -1.333, -2.433)
H14: at (0.909, -2.010, -0.318)
H15: at (2.139, 0.001, 0.348)
H16: at (1.606, -0.866, 1.788)
H17: at (1.139, 1.473, 2.180)
H18: at (-0.421, 0.740, 1.826)
H19: at (-1.204, 3.136, 1.110)
H20: at (-1.684, 1.928, -0.073)
H21: at (-0.899, 3.434, -0.624)
H22: at (-0.921, -3.415, -0.066)
H23: at (-2.042, -2.119, -0.548)
H24: at (-2.215, -2.902, 1.039)

29.2 kcal/mol higher:
C1: at (0.607, -0.316, -2.140)
O2: at (-0.276, -0.402, -1.019)
C3: at (0.349, -1.192, 0.150)
C4: at (1.276, -0.316, 0.861)
C5: at (0.572, 0.956, 1.374)
C6: at (0.403, 2.000, 0.286)
C7: at (-0.998, 2.612, 0.204)
O8: at (1.316, 2.242, -0.395)
O9: at (-0.686, -1.610, 0.899)
C10: at (-1.470, -2.644, 0.316)
H11: at (-0.018, 0.187, -2.889)
H12: at (1.485, 0.315, -1.912)
H13: at (0.931, -1.389, -2.447)
H14: at (0.889, -2.055, -0.312)
H15: at (2.122, 0.013, 0.357)
H16: at (1.591, -0.885, 1.836)
H17: at (1.105, 1.535, 2.165)
H18: at (-0.477, 0.739, 1.822)
H19: at (-1.178, 3.106, 1.163)
H20: at (-1.691, 1.925, -0.114)
H21: at (-0.899, 3.460, -0.595)
H22: at (-0.867, -3.426, -0.081)
H23: at (-2.008, -2.133, -0.434)
H24: at (-2.168, -2.904, 1.035)

## C[C@H](Cl)C1CC1

5.8 kcal/mol higher:
C1: at (1.735, 0.050, 0.933)
C2: at (0.891, 0.243, -0.333)
Cl3: at (1.437, 1.720, -1.268)
C4: at (-0.551, 0.418, 0.023)
C5: at (-1.390, -0.919, 0.153)
C6: at (-1.589, 0.083, -0.999)
H7: at (1.675, 0.950, 1.587)
H8: at (1.475, -0.809, 1.449)
H9: at (2.769, -0.030, 0.613)
H10: at (1.018, -0.619, -0.969)
H11: at (-0.766, 1.219, 0.717)
H12: at (-0.887, -1.823, -0.035)
H13: at (-2.119, -0.903, 0.931)
H14: at (-1.212, -0.268, -1.969)
H15: at (-2.493, 0.639, -1.016)

Relaxed:
C1: at (1.769, 0.082, 0.921)
C2: at (0.887, 0.250, -0.297)
Cl3: at (1.431, 1.702, -1.223)
C4: at (-0.563, 0.388, 0.043)
C5: at (-1.375, -0.871, 0.174)
C6: at (-1.593, 0.056, -0.990)
H7: at (1.669, 0.943, 1.579)
H8: at (1.461, -0.811, 1.465)
H9: at (2.814, -0.017, 0.636)
H10: at (1.020, -0.582, -0.988)
H11: at (-0.791, 1.196, 0.726)
H12: at (-0.875, -1.809, -0.020)
H13: at (-2.128, -0.910, 0.945)
H14: at (-1.232, -0.260, -1.958)
H15: at (-2.498, 0.644, -1.012)

## FC(F)(F)CSC[C@H]1CO1

129.4 kcal/mol higher:
F1: at (-2.054, 1.866, -2.016)
C2: at (-1.519, 0.686, -1.797)
F3: at (-0.190, 0.975, -2.354)
F4: at (-1.760, -0.086, -2.901)
C5: at (-1.722, 0.078, -0.791)
S6: at (-0.758, -1.669, -0.473)
C7: at (0.805, -0.985, -0.065)
C8: at (0.966, -0.521, 1.455)
C9: at (1.873, 0.553, 1.782)
O10: at (0.391, 0.896, 1.693)
H11: at (-2.706, -0.193, -0.487)
H12: at (-1.290, 0.691, 0.218)
H13: at (1.482, -1.957, 0.017)
H14: at (1.230, -0.354, -0.655)
H15: at (0.433, -1.244, 2.115)
H16: at (2.627, 0.956, 1.129)
H17: at (2.097, 0.421, 2.742)

Relaxed:
F1: at (-2.050, 1.888, -1.957)
C2: at (-1.411, 0.711, -1.945)
F3: at (-0.118, 0.963, -2.184)
F4: at (-1.873, 0.000, -2.975)
C5: at (-1.627, 0.017, -0.624)
S6: at (-0.803, -1.580, -0.499)
C7: at (0.847, -1.077, 0.047)
C8: at (0.873, -0.555, 1.450)
C9: at (1.834, 0.471, 1.857)
O10: at (0.463, 0.807, 1.619)
H11: at (-2.695, -0.162, -0.522)
H12: at (-1.300, 0.680, 0.173)
H13: at (1.445, -1.987, -0.019)
H14: at (1.261, -0.345, -0.643)
H15: at (0.481, -1.223, 2.208)
H16: at (2.528, 0.860, 1.123)
H17: at (2.144, 0.531, 2.891)

## CC#CCC(=O)/C=C(/O)C(C)=O

20.1 kcal/mol higher:
C1: at (2.839, -2.516, -1.036)
C2: at (2.491, -1.164, -0.965)
C3: at (2.186, -0.022, -0.728)
C4: at (1.772, 1.344, -0.421)
C5: at (0.339, 1.435, 0.100)
O6: at (0.087, 2.148, 1.050)
C7: at (-0.650, 0.677, -0.678)
C8: at (-1.890, 0.268, -0.337)
O9: at (-2.636, -0.320, -1.285)
C10: at (-2.612, 0.276, 0.994)
C11: at (-1.995, 0.705, 2.282)
O12: at (-3.753, -0.156, 0.954)
H13: at (3.003, -2.697, -2.319)
H14: at (3.798, -2.801, -0.748)
H15: at (2.095, -3.230, -0.905)
H16: at (1.828, 1.959, -1.324)
H17: at (2.418, 1.799, 0.327)
H18: at (-0.344, 0.413, -1.684)
H19: at (-3.473, -0.549, -0.842)
H20: at (-1.906, 1.788, 2.306)
H21: at (-0.988, 0.310, 2.388)
H22: at (-2.635, 0.358, 3.086)

Relaxed:
C1: at (2.867, -2.545, -1.250)
C2: at (2.491, -1.164, -0.965)
C3: at (2.186, -0.022, -0.728)
C4: at (1.772, 1.344, -0.421)
C5: at (0.339, 1.435, 0.100)
O6: at (0.087, 2.148, 1.050)
C7: at (-0.650, 0.677, -0.678)
C8: at (-1.890, 0.268, -0.337)
O9: at (-2.636, -0.320, -1.285)
C10: at (-2.612, 0.276, 0.994)
C11: at (-1.995, 0.705, 2.282)
O12: at (-3.753, -0.156, 0.954)
H13: at (3.003, -2.697, -2.319)
H14: at (3.798, -2.801, -0.748)
H15: at (2.095, -3.230, -0.905)
H16: at (1.828, 1.959, -1.324)
H17: at (2.418, 1.799, 0.327)
H18: at (-0.344, 0.413, -1.684)
H19: at (-3.473, -0.549, -0.842)
H20: at (-1.906, 1.788, 2.306)
H21: at (-0.988, 0.310, 2.388)
H22: at (-2.635, 0.358, 3.086)

## C[S@](=O)/C(=C/C(N)=O)C1CC1

50.5 kcal/mol higher:
C1: at (0.015, 1.821, -1.984)
S2: at (0.962, 1.556, -0.488)
O3: at (2.355, 1.344, -1.039)
C4: at (0.294, 0.066, 0.052)
C5: at (0.926, -1.029, -0.222)
C6: at (0.633, -2.330, 0.018)
N7: at (1.558, -3.381, -0.276)
O8: at (-0.431, -2.701, 0.671)
C9: at (-1.029, 0.169, 0.745)
C10: at (-1.697, 1.496, 0.989)
C11: at (-0.922, 0.753, 2.124)
H12: at (-1.165, 1.901, -1.640)
H13: at (0.196, 2.871, -2.412)
H14: at (0.066, 1.008, -2.612)
H15: at (1.881, -0.958, -0.819)
H16: at (1.331, -4.311, -0.052)
H17: at (2.366, -3.105, -0.713)
H18: at (-1.592, -0.703, 0.586)
H19: at (-1.279, 2.321, 0.671)
H20: at (-2.789, 1.399, 0.967)
H21: at (-1.550, 0.230, 2.859)
H22: at (-0.131, 1.161, 2.545)

Relaxed:
C1: at (-0.072, 1.856, -1.954)
S2: at (1.008, 1.643, -0.527)
O3: at (2.349, 1.342, -1.076)
C4: at (0.266, 0.089, 0.011)
C5: at (0.989, -0.998, -0.277)
C6: at (0.604, -2.385, 0.088)
N7: at (1.515, -3.319, -0.299)
O8: at (-0.424, -2.689, 0.668)
C9: at (-1.005, 0.160, 0.754)
C10: at (-1.718, 1.465, 1.028)
C11: at (-1.010, 0.763, 2.142)
H12: at (-1.113, 1.860, -1.643)
H13: at (0.198, 2.804, -2.412)
H14: at (0.133, 1.030, -2.633)
H15: at (1.925, -0.841, -0.804)
H16: at (1.346, -4.276, -0.052)
H17: at (2.386, -3.063, -0.719)
H18: at (-1.621, -0.717, 0.641)
H19: at (-1.283, 2.389, 0.680)
H20: at (-2.797, 1.435, 1.004)
H21: at (-1.591, 0.248, 2.891)
H22: at (-0.086, 1.201, 2.490)

## NC(=O)[C@H]1C(=O)OC[C@@H]1CCl

Relaxed:
N1: at (0.266, -1.789, -2.199)
C2: at (0.095, -0.554, -1.690)
O3: at (0.062, 0.466, -2.353)
C4: at (-0.140, -0.497, -0.186)
C5: at (0.715, -1.430, 0.654)
O6: at (1.029, -2.561, 0.405)
O7: at (1.097, -0.805, 1.780)
C8: at (0.523, 0.514, 1.850)
C9: at (0.127, 0.871, 0.420)
C10: at (-1.001, 1.873, 0.301)
Cl11: at (-2.523, 1.275, 1.029)
H12: at (0.499, -2.547, -1.575)
H13: at (0.478, -1.860, -3.177)
H14: at (-1.179, -0.795, -0.008)
H15: at (1.279, 1.173, 2.268)
H16: at (-0.342, 0.477, 2.511)
H17: at (0.981, 1.311, -0.101)
H18: at (-0.760, 2.800, 0.815)
H19: at (-1.207, 2.076, -0.745)

25.3 kcal/mol higher:
N1: at (0.290, -1.760, -2.163)
C2: at (0.161, -0.573, -1.692)
O3: at (0.096, 0.448, -2.333)
C4: at (-0.155, -0.521, -0.220)
C5: at (0.676, -1.528, 0.656)
O6: at (0.940, -2.580, 0.430)
O7: at (1.061, -0.849, 1.734)
C8: at (0.484, 0.516, 1.865)
C9: at (0.140, 0.836, 0.391)
C10: at (-0.995, 1.838, 0.271)
Cl11: at (-2.540, 1.301, 1.015)
H12: at (0.510, -2.546, -1.564)
H13: at (0.501, -1.794, -3.238)
H14: at (-1.174, -0.802, -0.024)
H15: at (1.286, 1.137, 2.258)
H16: at (-0.334, 0.445, 2.545)
H17: at (1.006, 1.302, -0.089)
H18: at (-0.732, 2.865, 0.804)
H19: at (-1.234, 2.051, -0.781)